# Calculated conformers of CCCCCC(=O)OC (isolated molecules, atoms numbered as in the SMILES, hydrogens last, ±0.4 kJ/mol)

conformer: shape | energy above the lowest (kJ/mol)
1: C1-C2-C3-C4 -180°; C2-C3-C4-C5 180°; C3-C4-C5-C6 -180°; C4-C5-C6-O7 1°; C5-C6-O8-C9 -180° | 0.00
2: C1-C2-C3-C4 65°; C2-C3-C4-C5 176°; C3-C4-C5-C6 70°; C4-C5-C6-O7 18°; C5-C6-O8-C9 -177° | 1.44
3: C1-C2-C3-C4 64°; C2-C3-C4-C5 177°; C3-C4-C5-C6 -71°; C4-C5-C6-O7 -16°; C5-C6-O8-C9 178° | 1.58
4: C1-C2-C3-C4 175°; C2-C3-C4-C5 62°; C3-C4-C5-C6 65°; C4-C5-C6-O7 23°; C5-C6-O8-C9 -178° | 1.66
5: C1-C2-C3-C4 -180°; C2-C3-C4-C5 -179°; C3-C4-C5-C6 -179°; C4-C5-C6-O7 101°; C5-C6-O8-C9 178° | 2.24